Calculated enthalpies of homolysis (isolated molecules, 298.15 K, machine-learned potential, ±3 kJ/mol):

CC(=O)NCC(=O)c1cccc(C#N)c1:

| bond | radicals formed | enthalpy of homolysis (kJ/mol) |
| --- | --- | --- |
| C-C | CC(=O)NCC(=O)c1c[c]ccc1 + [C]#N | 553 |
| C-H | CC(=O)NCC(=O)c1cc[c]c(C#N)c1 + hydrogen atom ([H]) | 480 |
| C-H | CC(=O)NCC(=O)c1[c]c(C#N)ccc1 + hydrogen atom ([H]) | 478 |
| C-H | CC(=O)NCC(=O)c1c[c]cc(C#N)c1 + hydrogen atom ([H]) | 476 |
| C-H | CC(=O)NCC(=O)c1[c]ccc(C#N)c1 + hydrogen atom ([H]) | 472 |
| N-H | CC(=O)[N]CC(=O)c1cccc(C#N)c1 + hydrogen atom ([H]) | 460 |
| C-C | CC(=O)NC[C]=O + N#Cc1c[c]ccc1 | 419 |
| C-H | [CH2]C(=O)NCC(=O)c1cccc(C#N)c1 + hydrogen atom ([H]) | 412 |
| C-N | acetyl radical (C[C]=O) + N#Cc1cccc(C(=O)C[NH])c1 | 408 |
| C-N | CC([NH])=O + [CH2]C(=O)c1cccc(C#N)c1 | 380 |
| C-C | methyl radical ([CH3]) + N#Cc1cccc(C(=O)CN[C]=O)c1 | 375 |
| C-H | CC(=O)N[CH]C(=O)c1cccc(C#N)c1 + hydrogen atom ([H]) | 336 |
| C-C | [CH2]NC(C)=O + N#Cc1cccc([C]=O)c1 | 333 |

CC(=O)NCC(=O)c1cccc(C(C)(C)C)c1:

| bond | radicals formed | enthalpy of homolysis (kJ/mol) |
| --- | --- | --- |
| C-H | CC(=O)NCC(=O)c1c[c]cc(C(C)(C)C)c1 + hydrogen atom ([H]) | 471 |
| C-H | CC(=O)NCC(=O)c1[c]ccc(C(C)(C)C)c1 + hydrogen atom ([H]) | 471 |
| C-H | CC(=O)NCC(=O)c1cc[c]c(C(C)(C)C)c1 + hydrogen atom ([H]) | 467 |
| C-H | CC(=O)NCC(=O)c1[c]c(C(C)(C)C)ccc1 + hydrogen atom ([H]) | 463 |
| N-H | CC(=O)[N]CC(=O)c1cccc(C(C)(C)C)c1 + hydrogen atom ([H]) | 459 |
| C-H | [CH2]C(C)(C)c1cccc(C(=O)CNC(C)=O)c1 + hydrogen atom ([H]) | 429 |
| C-C | CC(=O)NC[C]=O + CC(C)(C)c1c[c]ccc1 | 424 |
| C-C | CC(=O)NCC(=O)c1c[c]ccc1 + tert-butyl radical (C[C](C)C) | 415 |
| C-H | [CH2]C(=O)NCC(=O)c1cccc(C(C)(C)C)c1 + hydrogen atom ([H]) | 412 |
| C-N | acetyl radical (C[C]=O) + CC(C)(C)c1cccc(C(=O)C[NH])c1 | 409 |
| C-N | CC([NH])=O + [CH2]C(=O)c1cccc(C(C)(C)C)c1 | 386 |
| C-C | methyl radical ([CH3]) + CC(C)(C)c1cccc(C(=O)CN[C]=O)c1 | 372 |
| C-H | CC(=O)N[CH]C(=O)c1cccc(C(C)(C)C)c1 + hydrogen atom ([H]) | 339 |
| C-C | [CH2]NC(C)=O + CC(C)(C)c1cccc([C]=O)c1 | 333 |
| C-C | C[C](C)c1cccc(C(=O)CNC(C)=O)c1 + methyl radical ([CH3]) | 318 |